## Computed electron affinities of radicals (isolated molecules, 298.15 K, machine-learned potential, ±2 kJ/mol)

radical                 anion                    electron affinity (kJ/mol)
CP(C)C1CN[C](C(=O)O)C1  CP(C)C1CN[C-](C(=O)O)C1  105.8